Conformers (computed, gas phase, atoms numbered as in the SMILES, hydrogens last, machine-learned potential, ±0.4 kJ/mol)

Cc1ccc([C@H](N)CC(F)F)cc1:

{"conformer": "1", "shape": "C4-C5-C6-N7 -107°; C5-C6-N7-H20 -53°; C5-C6-C8-C9 -170°; C6-C8-C9-F10 67°", "relative_energy_kj_per_mol": 0.00}
{"conformer": "2", "shape": "C4-C5-C6-N7 -144°; C5-C6-N7-H20 179°; C5-C6-C8-C9 -163°; C6-C8-C9-F10 59°", "relative_energy_kj_per_mol": 0.93}
{"conformer": "3", "shape": "C4-C5-C6-N7 58°; C5-C6-N7-H20 -61°; C5-C6-C8-C9 -56°; C6-C8-C9-F10 -178°", "relative_energy_kj_per_mol": 1.17}
{"conformer": "4", "shape": "C4-C5-C6-N7 -157°; C5-C6-N7-H20 55°; C5-C6-C8-C9 58°; C6-C8-C9-F10 160°", "relative_energy_kj_per_mol": 6.46}
{"conformer": "5", "shape": "C4-C5-C6-N7 62°; C5-C6-N7-H20 52°; C5-C6-C8-C9 -64°; C6-C8-C9-F10 -169°", "relative_energy_kj_per_mol": 9.85}

Cc1ccc([C@H](N)CCO)cc1:

{"conformer": "1", "shape": "C4-C5-C6-N7 -119°; C5-C6-N7-H19 59°; C5-C6-C8-C9 -171°; C6-C8-C9-O10 -68°; C8-C9-O10-H25 46°; hydrogen bond O10-H···N7 1.98 Å", "relative_energy_kj_per_mol": 0.00}
{"conformer": "2", "shape": "C4-C5-C6-N7 -124°; C5-C6-N7-H19 49°; C5-C6-C8-C9 171°; C6-C8-C9-O10 44°; C8-C9-O10-H25 -71°", "relative_energy_kj_per_mol": 7.69}
{"conformer": "3", "shape": "C4-C5-C6-N7 44°; C5-C6-N7-H19 179°; C5-C6-C8-C9 -60°; C6-C8-C9-O10 -61°; C8-C9-O10-H25 -180°", "relative_energy_kj_per_mol": 8.14}
{"conformer": "4", "shape": "C4-C5-C6-N7 -144°; C5-C6-N7-H19 179°; C5-C6-C8-C9 -168°; C6-C8-C9-O10 -64°; C8-C9-O10-H25 -59°; hydrogen bond N7-H···O10 2.20 Å", "relative_energy_kj_per_mol": 8.35}
{"conformer": "5", "shape": "C4-C5-C6-N7 26°; C5-C6-N7-H19 59°; C5-C6-C8-C9 55°; C6-C8-C9-O10 -84°; C8-C9-O10-H25 68°", "relative_energy_kj_per_mol": 10.15}

Cc1ccc([C@H](N)CS)cc1:

{"conformer": "1", "shape": "C4-C5-C6-N7 -140°; C5-C6-N7-H18 62°; C5-C6-C8-S9 -178°; C6-C8-S9-H22 70°", "relative_energy_kj_per_mol": 0.00}
{"conformer": "2", "shape": "C4-C5-C6-N7 -136°; C5-C6-N7-H18 55°; C5-C6-C8-S9 -66°; C6-C8-S9-H22 62°", "relative_energy_kj_per_mol": 2.22}
{"conformer": "3", "shape": "C4-C5-C6-N7 12°; C5-C6-N7-H18 167°; C5-C6-C8-S9 65°; C6-C8-S9-H22 -62°", "relative_energy_kj_per_mol": 5.07}
{"conformer": "4", "shape": "C4-C5-C6-N7 -124°; C5-C6-N7-H18 63°; C5-C6-C8-S9 -169°; C6-C8-S9-H22 -47°", "relative_energy_kj_per_mol": 5.65}
{"conformer": "5", "shape": "C4-C5-C6-N7 -121°; C5-C6-N7-H18 -59°; C5-C6-C8-S9 -62°; C6-C8-S9-H22 62°", "relative_energy_kj_per_mol": 5.86}

Cc1ccc([C@H](N)C[SiH3])cc1:

{"conformer": "1", "shape": "C4-C5-C6-N7 -135°; C5-C6-N7-H18 61°; C5-C6-C8-Si9 -56°", "relative_energy_kj_per_mol": 0.00}
{"conformer": "2", "shape": "C4-C5-C6-N7 -140°; C5-C6-N7-H18 60°; C5-C6-C8-Si9 -172°", "relative_energy_kj_per_mol": 2.75}
{"conformer": "3", "shape": "C4-C5-C6-N7 -157°; C5-C6-N7-H18 -67°; C5-C6-C8-Si9 57°", "relative_energy_kj_per_mol": 5.90}
{"conformer": "4", "shape": "C4-C5-C6-N7 -156°; C5-C6-N7-H18 -67°; C5-C6-C8-Si9 57°", "relative_energy_kj_per_mol": 6.02}
{"conformer": "5", "shape": "C4-C5-C6-N7 -114°; C5-C6-N7-H18 -173°; C5-C6-C8-Si9 -57°", "relative_energy_kj_per_mol": 8.35}

Cc1ccc([C@H](N)Cc2ccc(Cl)cc2)cc1:

{"conformer": "1", "shape": "C4-C5-C6-N7 -143°; C5-C6-N7-H24 60°; C5-C6-C8-C9 -178°; C6-C8-C9-C10 79°", "relative_energy_kj_per_mol": 0.00}
{"conformer": "2", "shape": "C4-C5-C6-N7 -142°; C5-C6-N7-H24 59°; C5-C6-C8-C9 -60°; C6-C8-C9-C10 -84°", "relative_energy_kj_per_mol": 0.05}
{"conformer": "3", "shape": "C4-C5-C6-N7 -142°; C5-C6-N7-H24 60°; C5-C6-C8-C9 -63°; C6-C8-C9-C10 90°", "relative_energy_kj_per_mol": 0.21}
{"conformer": "4", "shape": "C4-C5-C6-N7 -155°; C5-C6-N7-H24 -65°; C5-C6-C8-C9 65°; C6-C8-C9-C10 -87°", "relative_energy_kj_per_mol": 1.62}
{"conformer": "5", "shape": "C4-C5-C6-N7 -134°; C5-C6-N7-H24 -65°; C5-C6-C8-C9 -59°; C6-C8-C9-C10 -85°", "relative_energy_kj_per_mol": 3.72}

Cc1ccc([C@H](N)Cc2ccc(F)cc2)cc1:

{"conformer": "1", "shape": "C4-C5-C6-N7 -146°; C5-C6-N7-H24 179°; C5-C6-C8-C9 -177°; C6-C8-C9-C10 -99°", "relative_energy_kj_per_mol": 0.00}
{"conformer": "2", "shape": "C4-C5-C6-N7 -142°; C5-C6-N7-H24 178°; C5-C6-C8-C9 -62°; C6-C8-C9-C10 93°", "relative_energy_kj_per_mol": 0.21}
{"conformer": "3", "shape": "C4-C5-C6-N7 -141°; C5-C6-N7-H24 59°; C5-C6-C8-C9 -63°; C6-C8-C9-C10 -88°", "relative_energy_kj_per_mol": 0.39}
{"conformer": "4", "shape": "C4-C5-C6-N7 31°; C5-C6-N7-H24 52°; C5-C6-C8-C9 66°; C6-C8-C9-C10 91°", "relative_energy_kj_per_mol": 1.87}
{"conformer": "5", "shape": "C4-C5-C6-N7 -134°; C5-C6-N7-H24 51°; C5-C6-C8-C9 -59°; C6-C8-C9-C10 -85°", "relative_energy_kj_per_mol": 3.92}